Computed tautomeric equilibria (gas phase, 298.15 K, ±0.5 kcal/mol)

tautomer A,tautomer B,ΔH (A to B) (kcal/mol),ΔG (A to B) (kcal/mol)
CS(=O)(=O)c1cnc(S)nc1,CS(=O)(=O)c1cnc(=S)[nH]c1,6.4,6.6